Bond lengths and angles (calculated, isolated molecules, atoms numbered as in the SMILES, hydrogens last)

**C=Cc1ncsc1NC(=O)[C@]1(C(F)F)[C@H](C[N+](=O)[O-])[C@@H]1OC**

| bond | length (Å) |
| --- | --- |
| C1=C2 | 1.337 |
| C2-C3 | 1.456 |
| C3:N4 | 1.377 |
| N4:C5 | 1.297 |
| C5:S6 | 1.724 |
| S6:C7 | 1.722 |
| C7-N8 | 1.392 |
| N8-C9 | 1.353 |
| C9=O10 | 1.220 |
| C9-C11 | 1.508 |
| C11-C12 | 1.506 |
| C12-F13 | 1.357 |
| C12-F14 | 1.359 |
| C11-C15 | 1.525 |
| C15-C16 | 1.493 |
| C16-N17 | 1.503 |
| N17=O18 | 1.218 |
| N17-O19 | 1.222 |
| C15-C20 | 1.504 |
| C20-O21 | 1.391 |
| O21-C22 | 1.427 |
| C7:C3 | 1.375 |
| C20-C11 | 1.497 |

| angle | value (degrees) |
| --- | --- |
| C1-C2-C3 | 123.7 |
| C2-C3-N4 | 120.7 |
| C2-C3-C7 | 125.3 |
| N4-C3-C7 | 114.0 |
| C3-N4-C5 | 110.5 |
| N4-C5-S6 | 116.5 |
| C5-S6-C7 | 87.9 |
| S6-C7-N8 | 123.7 |
| S6-C7-C3 | 111.1 |
| N8-C7-C3 | 125.3 |
| C7-N8-C9 | 124.3 |
| N8-C9-O10 | 123.5 |
| N8-C9-C11 | 116.7 |
| O10-C9-C11 | 119.9 |

**CC(=O)CCC(=O)SC[Si](C)(C)C**

| bond | length (Å) |
| --- | --- |
| C1-C2 | 1.503 |
| C2=O3 | 1.212 |
| C2-C4 | 1.514 |
| C4-C5 | 1.515 |
| C5-C6 | 1.515 |
| C6=O7 | 1.210 |
| C6-S8 | 1.762 |
| S8-C9 | 1.807 |
| C9-Si10 | 1.889 |
| Si10-C11 | 1.860 |
| Si10-C12 | 1.869 |
| Si10-C13 | 1.867 |

| angle | value (degrees) |
| --- | --- |
| C1-C2-O3 | 122.2 |
| C1-C2-C4 | 116.5 |
| O3-C2-C4 | 121.3 |
| C2-C4-C5 | 111.9 |
| C4-C5-C6 | 110.7 |
| C5-C6-O7 | 123.0 |
| C5-C6-S8 | 113.3 |
| O7-C6-S8 | 123.6 |
| C6-S8-C9 | 100.1 |
| S8-C9-Si10 | 112.8 |
| C9-Si10-C11 | 110.4 |
| C9-Si10-C12 | 107.0 |
| C9-Si10-C13 | 108.1 |
| C11-Si10-C12 | 110.5 |